## Calculated conformers (gas phase, atoms numbered as in the SMILES, hydrogens last, ±0.004 eV)

### C[C@@H](O)[C@@H](O)B(O)O

conformer  shape                                                                                                                       energy above the lowest (eV)
1          C1-C2-O3-H13 -46°; C1-C2-C4-O5 -63°; C2-C4-O5-H15 -49°; C2-C4-B6-O7 -125°; C4-B6-O7-H16 0°; hydrogen bond O7-H···O5 2.12 Å  0.000
2          C1-C2-O3-H13 -66°; C1-C2-C4-O5 175°; C2-C4-O5-H15 55°; C2-C4-B6-O7 140°; C4-B6-O7-H16 176°; hydrogen bond O8-H···O3 1.96 Å  0.146
3          C1-C2-O3-H13 168°; C1-C2-C4-O5 175°; C2-C4-O5-H15 -65°; C2-C4-B6-O7 -101°; C4-B6-O7-H16 179°                                0.358

### C[C@@H](O)[C@H](O)B(O)O

conformer  shape                                                                                                                                                     energy above the lowest (eV)
1          C1-C2-O3-H13 45°; C1-C2-C4-O5 -170°; C2-C4-O5-H15 36°; C2-C4-B6-O7 116°; C4-B6-O7-H16 1°; hydrogen bond O5-H···O3 2.10 Å; hydrogen bond O7-H···O5 2.07 Å  0.000
2          C1-C2-O3-H13 74°; C1-C2-C4-O5 -65°; C2-C4-O5-H15 76°; C2-C4-B6-O7 -58°; C4-B6-O7-H16 179°; hydrogen bond O8-H···O5 2.15 Å                                 0.058
3          C1-C2-O3-H13 -50°; C1-C2-C4-O5 64°; C2-C4-O5-H15 73°; C2-C4-B6-O7 134°; C4-B6-O7-H16 -2°; hydrogen bond O7-H···O5 2.16 Å; hydrogen bond O8-H···O3 2.04 Å  0.090
4          C1-C2-O3-H13 167°; C1-C2-C4-O5 67°; C2-C4-O5-H15 56°; C2-C4-B6-O7 110°; C4-B6-O7-H16 3°; hydrogen bond O7-H···O5 2.13 Å                                   0.202

### C[C@@H](O)[C@@H](O)C(F)(F)F

conformer  shape                                                                                                      energy above the lowest (eV)
1          C1-C2-O3-H14 53°; C1-C2-C4-O5 -173°; C2-C4-O5-H16 33°; C2-C4-C6-F7 71°; hydrogen bond O5-H···O3 2.08 Å     0.000
2          C1-C2-O3-H14 66°; C1-C2-C4-O5 -58°; C2-C4-O5-H16 -164°; C2-C4-C6-F7 -66°                                   0.028
3          C1-C2-O3-H14 -45°; C1-C2-C4-O5 -61°; C2-C4-O5-H16 -49°; C2-C4-C6-F7 -70°; hydrogen bond O5-H···O3 2.22 Å   0.050
4          C1-C2-O3-H14 -174°; C1-C2-C4-O5 53°; C2-C4-O5-H16 -178°; C2-C4-C6-F7 -176°                                 0.056
5          C1-C2-O3-H14 -161°; C1-C2-C4-O5 -62°; C2-C4-O5-H16 -40°; C2-C4-C6-F7 169°; hydrogen bond O5-H···O3 2.21 Å  0.075

### C[C@@H](O)[C@H](O)C(F)(F)F

conformer  shape                                                                                                      energy above the lowest (eV)
1          C1-C2-O3-H14 -167°; C1-C2-C4-O5 -73°; C2-C4-O5-H16 -32°; C2-C4-C6-F7 178°; hydrogen bond O5-H···O3 2.11 Å  0.000
2          C1-C2-O3-H14 176°; C1-C2-C4-O5 -178°; C2-C4-O5-H16 173°; C2-C4-C6-F7 168°                                  0.045
3          C1-C2-O3-H14 -47°; C1-C2-C4-O5 -70°; C2-C4-O5-H16 -44°; C2-C4-C6-F7 68°; hydrogen bond O5-H···O3 2.15 Å    0.075
4          C1-C2-O3-H14 -65°; C1-C2-C4-O5 -175°; C2-C4-O5-H16 40°; C2-C4-C6-F7 50°; hydrogen bond O5-H···O3 2.09 Å    0.105
5          C1-C2-O3-H14 43°; C1-C2-C4-O5 -174°; C2-C4-O5-H16 35°; C2-C4-C6-F7 49°; hydrogen bond O5-H···O3 2.09 Å     0.108

### C[C@@H](O)[C@@H](O)C(F)F

conformer  shape                                                                                                      energy above the lowest (eV)
1          C1-C2-O3-H13 -180°; C1-C2-C4-O5 -180°; C2-C4-O5-H15 172°; C2-C4-C6-F7 -166°                                0.000
2          C1-C2-O3-H13 55°; C1-C2-C4-O5 -173°; C2-C4-O5-H15 32°; C2-C4-C6-F7 74°; hydrogen bond O5-H···O3 2.08 Å     0.020
3          C1-C2-O3-H13 -58°; C1-C2-C4-O5 59°; C2-C4-O5-H15 171°; C2-C4-C6-F7 -59°                                    0.055
4          C1-C2-O3-H13 -49°; C1-C2-C4-O5 -63°; C2-C4-O5-H15 -49°; C2-C4-C6-F7 167°; hydrogen bond O5-H···O3 2.20 Å   0.073
5          C1-C2-O3-H13 -161°; C1-C2-C4-O5 -64°; C2-C4-O5-H15 -41°; C2-C4-C6-F7 169°; hydrogen bond O5-H···O3 2.20 Å  0.083

### C[C@@H](O)[C@H](O)C(F)F

conformer  shape                                                                                                      energy above the lowest (eV)
1          C1-C2-O3-H13 -169°; C1-C2-C4-O5 -74°; C2-C4-O5-H15 -31°; C2-C4-C6-F7 -66°; hydrogen bond O5-H···O3 2.10 Å  0.000
2          C1-C2-O3-H13 172°; C1-C2-C4-O5 -175°; C2-C4-O5-H15 175°; C2-C4-C6-F7 171°; hydrogen bond O3-H···O5 2.17 Å  0.062
3          C1-C2-O3-H13 44°; C1-C2-C4-O5 -175°; C2-C4-O5-H15 36°; C2-C4-C6-F7 -79°; hydrogen bond O5-H···O3 2.13 Å    0.095
4          C1-C2-O3-H13 -48°; C1-C2-C4-O5 -53°; C2-C4-O5-H15 -179°; C2-C4-C6-F7 180°                                  0.115
5          C1-C2-O3-H13 63°; C1-C2-C4-O5 70°; C2-C4-O5-H15 172°; C2-C4-C6-F7 -57°                                     0.130